Dissociation curves (calculated, gas phase, molecules kept rigid in the shapes that they have in contact, zero with the same shapes far apart, from a machine-learned potential, ±0.1 kcal/mol)

O=C(O)CCS and methanol, CO, H···O

distance (Å): energy (kcal/mol)
- 1.35: -3.7
- 1.55: -10.5
- 1.75: -11.9
- 1.95: -11.2
- 2.15: -9.6
- 2.45: -7.2
- 2.75: -5.3
- 3.25: -3.0
- 3.75: -1.8
- 4.75: -0.7
- 5.75: -0.3
- 7.75: -0.1

Br[C@@H]1CO1 and toluene, Cc1ccccc1, Br···C

- 3.49: -2.6
- 3.69: -4.4
- 3.89: -4.8
- 4.09: -4.5
- 4.29: -4.0
- 4.59: -3.1
- 4.89: -2.4
- 5.39: -1.5
- 5.89: -0.9
- 6.89: -0.4
- 7.89: -0.2
- 9.89: -0.1

O=NCCCl and N-methylacetamide, CNC(C)=O, Cl···C

- 3.00: -4.2
- 3.20: -6.8
- 3.40: -7.4
- 3.60: -7.0
- 3.80: -6.3
- 4.10: -5.1
- 4.40: -4.0
- 4.90: -2.7
- 5.40: -1.8
- 6.40: -0.9
- 7.40: -0.6
- 9.40: -0.2

C=C(C)[C@@H](C)F and benzonitrile, N#Cc1ccccc1, C···N

- 3.22: -2.6
- 3.42: -4.2
- 3.62: -4.6
- 3.82: -4.3
- 4.02: -3.9
- 4.32: -3.1
- 4.62: -2.4
- 5.12: -1.6
- 5.62: -1.1
- 6.62: -0.5
- 7.62: -0.3
- 9.62: -0.1

CC[C@@H](C)Br and formamide, NC=O, Br···H

- 2.20: -3.2
- 2.40: -6.2
- 2.60: -6.8
- 2.80: -6.5
- 3.00: -5.7
- 3.30: -4.5
- 3.60: -3.5
- 4.10: -2.2
- 4.60: -1.5
- 5.60: -0.7
- 6.60: -0.4
- 8.60: -0.2

O=CC/C=C/[SiH3] and hydrogen fluoride, F, O···H

- 1.30: -0.8
- 1.50: -8.0
- 1.70: -9.5
- 1.90: -8.8
- 2.10: -7.4
- 2.40: -5.4
- 2.70: -3.9
- 3.20: -2.3
- 3.70: -1.4
- 4.70: -0.6
- 5.70: -0.3
- 7.70: -0.1